## Conformers of NCCC(=O)O/N=C\c1ccc(Cl)cc1, calculated (isolated molecules, atoms numbered as in the SMILES, hydrogens last, ±0.004 eV)

conformer	shape	energy above the lowest (eV)
1	H16-N1-C2-C3 -74°; N1-C2-C3-C4 67°; C2-C3-C4-O5 1°; C3-C4-O6-N7 0°; C4-O6-N7-C8 -179°	0.000
2	H16-N1-C2-C3 -57°; N1-C2-C3-C4 -66°; C2-C3-C4-O5 -2°; C3-C4-O6-N7 0°; C4-O6-N7-C8 177°	0.028
3	H16-N1-C2-C3 -169°; N1-C2-C3-C4 -65°; C2-C3-C4-O5 -6°; C3-C4-O6-N7 178°; C4-O6-N7-C8 175°	0.038
4	H16-N1-C2-C3 -74°; N1-C2-C3-C4 65°; C2-C3-C4-O5 7°; C3-C4-O6-N7 -179°; C4-O6-N7-C8 178°	0.038